# Vibrations of C[S@@](=O)[C@@H](N)COC(F)(F)F, C4H8F3NO2S, computed (gas phase, harmonic)

Harmonic vibrations (cm^-1): 15, 45, 63, 130, 161, 190, 218, 229, 252, 313, 338, 387, 441, 442, 490, 557, 582, 627, 645, 705, 732, 866, 900, 937, 955, 965, 1042, 1077, 1098, 1175, 1202, 1228, 1265, 1304, 1312, 1316, 1339, 1418, 1441, 1449, 1472, 1515, 1662, 3051, 3052, 3064, 3124, 3156, 3168, 3492, 3591
Zero-point energy: 360 kJ/mol
Entropy at 298.15 K (vibrations below 60 cm^-1 counted as 60): 454.5 J/(mol K)
Rotational constants (GHz): 1.997, 0.488, 0.458